Calculated tautomeric equilibria (gas phase, 298.15 K, ±0.4 kcal/mol)

tautomer A: tautomer B, ΔH (A to B) (kcal/mol), ΔG (A to B) (kcal/mol), B at equilibrium (%)
Nc1cc(F)[nH]c(=S)c1: Nc1cc(F)nc(S)c1, -6.4, -6.8, >99
N=C1C=C(S)N=C(F)C1: Nc1cc(F)nc(S)c1, -25.5, -24.7, >99
N=C1CC(=S)N=C(F)C1: Nc1cc(F)nc(S)c1, -28.3, -28.1, >99
NC1=CC(=S)N=C(F)C1: Nc1cc(F)nc(S)c1, -20.8, -20.5, >99
Nc1cc([N+](=O)[O-])cc(=S)[nH]1: Nc1cc([N+](=O)[O-])cc(S)n1, -6.5, -6.7, >99
N=C1C=C([N+](=O)[O-])CC(S)=N1: Nc1cc([N+](=O)[O-])cc(S)n1, -22.7, -22.6, >99
NC1=NC(=S)CC([N+](=O)[O-])=C1: Nc1cc([N+](=O)[O-])cc(S)n1, -21.2, -20.6, >99
N=c1cc([N+](=O)[O-])cc(S)[nH]1: Nc1cc([N+](=O)[O-])cc(S)n1, -17.2, -16.6, >99